**Bond dissociation enthalpies of COC(=O)CC=CCOC(C)=O, calculated (gas phase, 298.15 K, machine-learned potential, ±0.5 kcal/mol)**

bond: radicals formed | bond dissociation enthalpy (kcal/mol)
C-H: COC(=O)CC=[C]COC(C)=O + [H] (hydrogen atom) | 109.9
C-H: COC(=O)C[C]=CCOC(C)=O + [H] (hydrogen atom) | 108.8
C-C: [CH]=CCC(=O)OC + [CH2]OC(C)=O | 100.4
C-O: C[O] (methoxy radical) + CC(=O)OCC=CC[C]=O | 100.3
C-O: COC(=O)CC=CC[O] + C[C]=O (acetyl radical) | 100.1
C-H: [CH2]OC(=O)CC=CCOC(C)=O + [H] (hydrogen atom) | 99.8
C-H: [CH2]C(=O)OCC=CCC(=O)OC + [H] (hydrogen atom) | 98.5
C-C: [CH2]C(=O)OC + [CH]=CCOC(C)=O | 97.3
C-C: COC(=O)CC=CCO[C]=O + [CH3] (methyl radical) | 94.1
C-O: [CH3] (methyl radical) + CC(=O)OCC=CCC([O])=O | 87.4
C-H: COC(=O)CC=C[CH]OC(C)=O + [H] (hydrogen atom) | 83.7
C-H: COC(=O)[CH]C=CCOC(C)=O + [H] (hydrogen atom) | 81.5
C-C: CO[C]=O + [CH2]C=CCOC(C)=O | 78.6
C-O: [CH2]C=CCC(=O)OC + CC([O])=O | 73.9